Enthalpies of homolysis (computed, isolated molecules, 298.15 K, machine-learned potential, ±0.5 kcal/mol)

CS(=O)CCN=O

| bond | radicals formed | enthalpy of homolysis (kcal/mol) |
| --- | --- | --- |
| C-H | [CH2]S(=O)CCN=O + [H] (hydrogen atom) | 101.1 |
| C-H | CS(=O)[CH]CN=O + [H] (hydrogen atom) | 97.3 |
| C-H | CS(=O)C[CH]N=O + [H] (hydrogen atom) | 68.5 |
| C-C | [CH2]S(C)=O + [CH2]N=O | 59.6 |
| C-S | [CH3] (methyl radical) + O=NCC[S]=O | 54.6 |
| C-S | C[S]=O + [CH2]CN=O | 52.3 |
| C-N | [CH2]CS(C)=O + [N]=O | 37.8 |

CCN(C)C=CCF

| bond | radicals formed | enthalpy of homolysis (kcal/mol) |
| --- | --- | --- |
| C-H | CCN(C)C=[C]CF + [H] (hydrogen atom) | 111.7 |
| C-H | CCN(C)[C]=CCF + [H] (hydrogen atom) | 107.0 |
| C-C | [CH]=CN(C)CC + [CH2]F | 104.8 |
| C-H | [CH2]CN(C)C=CCF + [H] (hydrogen atom) | 101.9 |
| C-F | [CH2]C=CN(C)CC + [F] (fluorine atom) | 97.3 |
| C-N | CC[N]C + [CH]=CCF | 97.3 |
| C-H | [CH2]N(C=CCF)CC + [H] (hydrogen atom) | 91.3 |
| C-H | C[CH]N(C)C=CCF + [H] (hydrogen atom) | 90.5 |
| C-H | CCN(C)C=C[CH]F + [H] (hydrogen atom) | 84.7 |
| C-C | [CH3] (methyl radical) + [CH2]N(C)C=CCF | 80.7 |
| C-N | [CH2]C (ethyl radical) + C[N]C=CCF | 69.7 |
| C-N | CC[N]C=CCF + [CH3] (methyl radical) | 69.1 |

FC(F)(F)n1ccnn1

| bond | radicals formed | enthalpy of homolysis (kcal/mol) |
| --- | --- | --- |
| C-F | [F] (fluorine atom) + F[C](F)n1ccnn1 | 126.4 |
| C-H | FC(F)(F)n1[c]cnn1 + [H] (hydrogen atom) | 122.5 |
| C-H | FC(F)(F)n1c[c]nn1 + [H] (hydrogen atom) | 120.7 |
| C-N | F[C](F)F + C1=CN=N[N]1 | 97.4 |